# Geometry (calculated, gas phase, Å, at the energy minimum)

9
C3H4O2
H -2.1915 -0.0771 -0.3003
H 1.1449 -0.4312 1.9493
C -1.2216 0.3844 -0.4202
H -0.4558 2.0210 -1.0011
C 0.9997 -0.8965 0.1151
H 1.5149 -1.4837 -0.6316
O -1.3405 1.6613 -0.8906
C -0.0993 -0.2290 -0.1362
O 1.6492 -0.9492 1.3156

Structure: OC=C=CO

25
C8H14O3
H 2.1113 0.9212 -0.8318
H 1.2774 3.1402 0.3958
H -0.5147 -2.3869 -1.3105
C -2.4131 -0.4996 2.0683
H -3.1346 0.2846 2.2670
H 2.7262 -1.0019 -2.0733
C -0.4922 -1.3606 -0.9501
O -1.1738 -1.4172 0.3118
C 0.5710 2.5516 0.9808
C 0.8407 1.0808 0.8191
H -1.0527 -0.7246 -1.6355
C 1.0871 0.6078 -0.5986
O -1.9328 0.6807 0.0285
H -1.5895 -0.4311 2.7786
O 0.8790 0.3258 1.7677
C -1.8414 -0.3216 0.6973
C 0.9531 -0.8937 -0.8344
H 0.6241 2.8284 2.0291
C 1.6746 -1.2802 -2.1229
H 1.2361 -0.7715 -2.9835
H 0.4369 1.1671 -1.2744
H -2.8678 -1.4810 2.1694
H 1.6175 -2.3534 -2.3021
H 1.4069 -1.4176 0.0086
H -0.4291 2.7531 0.5951

Structure: CC(=O)C[C@H](C)COC(C)=O

24
C9H8N2O5
H -0.5355 -3.8517 1.1102
C -0.2100 -0.6126 0.1886
C -1.9841 -2.3345 1.5180
O -4.2556 -1.2229 2.4884
O 2.9004 3.5850 -1.8085
H 0.3019 1.2746 -0.4903
H -1.6828 0.9216 0.6008
C 1.9934 2.6740 -1.4360
O -3.7650 0.7314 1.6944
O 2.3911 -0.9920 -1.0854
C 0.1035 -1.9662 0.3395
H 3.5576 1.2364 -1.4391
O 0.9170 2.9841 -0.9827
C -2.2648 -0.9878 1.3515
C 1.8274 0.0841 -1.0355
N -3.5248 -0.4518 1.8856
H 2.5081 4.4538 -1.6494
H -2.6832 -2.9729 2.0326
C 2.5013 1.2824 -1.6940
H 1.0302 -2.3433 -0.0569
C -0.7867 -2.8070 1.0001
N 0.6194 0.3133 -0.4599
H 2.4514 1.1204 -2.7731
C -1.4100 -0.1185 0.7012

Structure: O=C(O)CC(=O)Nc1cccc([N+](=O)[O-])c1